# Calculated reaction enthalpies from bond strengths (isolated molecules, 298.15 K, bond dissociation enthalpies in kJ/mol, from a machine-learned potential, ±2 kJ/mol)

COc1cc(CO)cc(C(=O)Nc2ncnn2C(C)(C)C)c1 + Cl (hydrogen chloride) → COc1cc(Cl)cc(CO)c1 + CC(C)(C)n1ncnc1NC=O; broken C-C in COc1cc(CO)cc(C(=O)Nc2ncnn2C(C)(C)C)c1 435, Cl-H in Cl (hydrogen chloride) 431; formed C-Cl in COc1cc(Cl)cc(CO)c1 405, C-H in CC(C)(C)n1ncnc1NC=O 403; ΔH 866 - 808 = 58 kJ/mol

CSc1cscc1C#N + Br (hydrogen bromide) → N#Cc1cscc1Br + CS (methanethiol); broken C-S in CSc1cscc1C#N 378, Br-H in Br (hydrogen bromide) 365; formed C-Br in N#Cc1cscc1Br 349, S-H in CS (methanethiol) 360; ΔH 743 - 709 = 34 kJ/mol

CCc1ccccc1CC + C (methane) → CCc1ccccc1C(C)C + [H][H] (hydrogen); broken C-H in CCc1ccccc1CC 366, C-H in C (methane) 438; formed C-C in CCc1ccccc1C(C)C 317, H-H in [H][H] (hydrogen) 435; ΔH 804 - 752 = 52 kJ/mol

CC(C)(CN)S(C)(=O)=O + Cl (hydrogen chloride) → CCl (chloromethane) + CC(CN)S(C)(=O)=O; broken C-C in CC(C)(CN)S(C)(=O)=O 366, Cl-H in Cl (hydrogen chloride) 431; formed C-Cl in CCl (chloromethane) 350, C-H in CC(CN)S(C)(=O)=O 407; ΔH 797 - 757 = 40 kJ/mol